# Conformers (calculated, gas phase, atoms numbered as in the SMILES, hydrogens last, machine-learned potential, ±0.4 kJ/mol)

## NC(=O)COC(=O)NCF

conformer,shape,ΔE (kJ/mol)
1,H11-N1-C2-O3 169°; N1-C2-C4-O5 -57°; C2-C4-O5-C6 88°; C4-O5-C6-O7 -4°; O5-C6-N8-C9 168°; hydrogen bond N1-H···O7 2.06 Å,0.00
2,H11-N1-C2-O3 -1°; N1-C2-C4-O5 -2°; C2-C4-O5-C6 100°; C4-O5-C6-O7 10°; O5-C6-N8-C9 17°,0.17
3,H11-N1-C2-O3 169°; N1-C2-C4-O5 -58°; C2-C4-O5-C6 88°; C4-O5-C6-O7 -6°; O5-C6-N8-C9 -16°; hydrogen bond N1-H···O7 2.05 Å,4.46

## CS(=O)(=O)c1nc(S)nc(CCc2cnccn2)c1CN

conformer,shape,ΔE (kJ/mol)
1,C1-S2-C5-N6 5°; N6-C7-S8-H25 180°; N9-C10-C11-C12 -37°; C10-C11-C12-C13 -59°; C11-C12-C13-C14 157°,0.00
2,C1-S2-C5-N6 -7°; N6-C7-S8-H25 179°; N9-C10-C11-C12 -58°; C10-C11-C12-C13 -57°; C11-C12-C13-C14 133°,1.46
3,C1-S2-C5-N6 -1°; N6-C7-S8-H25 180°; N9-C10-C11-C12 104°; C10-C11-C12-C13 -48°; C11-C12-C13-C14 -82°; hydrogen bond N21-H···O3 2.26 Å,4.62
4,C1-S2-C5-N6 -6°; N6-C7-S8-H25 179°; N9-C10-C11-C12 -56°; C10-C11-C12-C13 -58°; C11-C12-C13-C14 145°,5.54
5,C1-S2-C5-N6 -8°; N6-C7-S8-H25 -1°; N9-C10-C11-C12 8°; C10-C11-C12-C13 -179°; C11-C12-C13-C14 -176°,10.16

## COCCC(=S)OCO

conformer,shape,ΔE (kJ/mol)
1,C1-O2-C3-C4 -176°; O2-C3-C4-C5 62°; C3-C4-C5-S6 63°; C4-C5-O7-C8 176°; C5-O7-C8-O9 73°,0.00
2,C1-O2-C3-C4 178°; O2-C3-C4-C5 -60°; C3-C4-C5-S6 129°; C4-C5-O7-C8 176°; C5-O7-C8-O9 72°,1.13
3,C1-O2-C3-C4 -176°; O2-C3-C4-C5 64°; C3-C4-C5-S6 57°; C4-C5-O7-C8 -176°; C5-O7-C8-O9 -72°,1.27
4,C1-O2-C3-C4 178°; O2-C3-C4-C5 -61°; C3-C4-C5-S6 122°; C4-C5-O7-C8 -178°; C5-O7-C8-O9 -72°,2.28
5,C1-O2-C3-C4 78°; O2-C3-C4-C5 180°; C3-C4-C5-S6 100°; C4-C5-O7-C8 175°; C5-O7-C8-O9 72°,6.57

## CSc1cnccc1C(C)(C)C

conformer,shape,ΔE (kJ/mol)
1,C1-S2-C3-C4 -73°; C7-C8-C9-C10 119°,0.00
2,C1-S2-C3-C4 93°; C7-C8-C9-C10 174°,16.82

## CC(C)/C=C/c1ccccc1

conformer,shape,ΔE (kJ/mol)
1,C1-C2-C4-C5 119°; C4-C5-C6-C7 168°,0.00
2,C1-C2-C4-C5 123°; C4-C5-C6-C7 165°,1.57

## CC(C)/C=C\c1ccccc1

conformer,shape,ΔE (kJ/mol)
1,C1-C2-C4-C5 112°; C4-C5-C6-C7 140°,0.00
2,C1-C2-C4-C5 99°; C4-C5-C6-C7 108°,16.56